## Conformers of C[C@@]1(N)C[C@H](C(=O)O[C@H]2CNC[C@@H]3CCCCN[C@H]32)C1 (calculated, isolated molecules, atoms numbered as in the SMILES, hydrogens last, ±0.4 kJ/mol)

conformer: shape | ΔE (kJ/mol)
1: C1-C2-N3-H24 56°; C4-C5-C6-O7 -52°; C5-C6-O8-C9 179°; C6-O8-C9-C10 86°; O8 on C9 axial; C14 on C13 equatorial; N18 on C19 equatorial | 0.00
2: C1-C2-N3-H24 -56°; C4-C5-C6-O7 -28°; C5-C6-O8-C9 174°; C6-O8-C9-C10 89°; O8 on C9 axial; C14 on C13 equatorial; N18 on C19 equatorial | 0.16
3: C1-C2-N3-H24 54°; C4-C5-C6-O7 121°; C5-C6-O8-C9 177°; C6-O8-C9-C10 85°; O8 on C9 axial; C14 on C13 equatorial; N18 on C19 equatorial | 2.75
4: C1-C2-N3-H24 -174°; C4-C5-C6-O7 -93°; C5-C6-O8-C9 -175°; C6-O8-C9-C10 74°; O8 on C9 axial; C14 on C13 equatorial; N18 on C19 equatorial | 4.95
5: C1-C2-N3-H24 59°; C4-C5-C6-O7 143°; C5-C6-O8-C9 -179°; C6-O8-C9-C10 87°; O8 on C9 axial; C14 on C13 equatorial; N18 on C19 equatorial | 7.61